Calculated enthalpies of isomers (isolated molecules, 298.15 K, from a machine-learned potential, ±1.2 kJ/mol):

C13H21ClN4O3S

| isomer | ΔH relative to the lowest isomer listed (kJ/mol) |
| --- | --- |
| CCOCC(=O)Nc1nc(Cl)nn1[C@@H](C)[C@@H]1CC[C@@H](O)CS1 | 0 |
| CCOCC(=O)Nc1nc(Cl)nn1[C@@H](C)[C@H]1CC[C@H](O)CS1 | 2 |
| CCOCC(=O)Nc1nc(Cl)nn1[C@@H](C)[C@@H]1CC[C@H](O)CS1 | 6 |
| CCOCC(=O)Nc1nc(Cl)nn1[C@@H](C)[C@H]1CC[C@@H](O)CS1 | 18 |

C10H18N3P

| isomer | ΔH relative to the lowest isomer listed (kJ/mol) |
| --- | --- |
| CP(C)[C@@H]1C[C@H]1CCCc1nc[nH]n1 | 0 |
| CP(C)[C@@H]1C[C@@H]1CCCc1nc[nH]n1 | 7 |